Isomers, computed (gas phase, 298.15 K)

C7H15N3Si (±0.5 kcal/mol):

isomer: ΔH relative to the lowest isomer listed (kcal/mol)
CCn1ncc([Si](C)(C)C)n1: 13.5
C[C@H](c1cn[nH]n1)[Si](C)(C)C: 14.6
C[Si](C)(C)c1cc(CN)n[nH]1: 8.2
CNc1n[nH]cc1[Si](C)(C)C: 9.3
C[Si](C)(C)c1c[nH]c(N)c1N: 0.0

C15H27NO2 (±0.8 kcal/mol):

COC(=O)[C@H](CCN1CCCC1)C1CCCCC1: 0.0
CC(=O)[C@]12CCCCCN[C@@H]1[C@@H](CCO)CCC2: 9.2
O=C[C@H]1CCC[C@@H](NC[C@H]2CC[C@H](CCO)C2)C1: 10.9

C7H11BrO (±0.19 kcal/mol):

C=C[C@H](O)C[C@@H](Br)C=C: 0.0
C=C[C@H](Br)C[C@H](O)C=C: 0.3

C14H16BN3O4 (±0.9 kcal/mol):

CC(=O)[C@](O)(OB(O)c1cccnc1)c1ccc(CN)cn1: 13.0
NC(=O)c1ccc(OCc2ccccc2)cc1N(N)B(O)O: 0.0